**Reaction enthalpies from bond strengths (computed, isolated molecules, 298.15 K, bond dissociation enthalpies in kcal/mol, ±0.6 kcal/mol)**

O=C(O)c1ccc2cccc([N+](=O)[O-])c2c1 + hydrogen fluoride, F → O=C(O)F + 1-nitronaphthalene, O=[N+]([O-])c1cccc2ccccc12
Broken: C-C in O=C(O)c1ccc2cccc([N+](=O)[O-])c2c1 106.4, F-H in hydrogen fluoride, F 136.3
Formed: C-F in O=C(O)F 121.6, C-H in 1-nitronaphthalene, O=[N+]([O-])c1cccc2ccccc12 113.0
ΔH = 242.7 - 234.6 = 8.1 kcal/mol